# Dissociation curves, computed (isolated molecules, molecules kept rigid in the shapes that they have in contact, zero with the same shapes far apart, machine-learned potential, ±0.4 kJ/mol)

## CC#C[SiH2]C and Oc1ccccc1, C···H

distance (Å): energy (kJ/mol)
1.85: -14.6
2.05: -25.5
2.25: -28.0
2.45: -26.6
2.65: -23.5
2.95: -18.2
3.25: -13.6
3.75: -8.0
4.25: -4.7
5.25: -1.8
6.25: -0.7
8.25: -0.1

## PCC1CC1 and C1CO1, P···O

2.95: -12.8
3.15: -17.6
3.35: -18.7
3.55: -17.9
3.75: -16.3
4.05: -13.4
4.35: -10.6
4.85: -6.9
5.35: -4.5
6.35: -1.9
7.35: -1.0
9.35: -0.3

## OC=O and O=c1cccc[nH]1, H···O

1.19: -18.5
1.39: -80.6
1.59: -93.2
1.79: -86.9
1.99: -74.5
2.29: -55.5
2.59: -40.4
3.09: -24.0
3.59: -15.0
4.59: -6.8
5.59: -3.5
7.59: -1.4

## CC[C@@H](Cl)CCl and F, Cl···H

1.83: -5.1
2.03: -17.8
2.23: -20.6
2.43: -19.1
2.63: -16.2
2.93: -11.7
3.23: -8.0
3.73: -4.1
4.23: -2.0
5.23: -0.4
6.23: 0.0
8.23: 0.1

## N=C(O)C[SiH3] and Nc1ccccc1, Si···C

3.15: -16.8
3.35: -27.6
3.55: -30.1
3.75: -28.6
3.95: -25.5
4.25: -20.1
4.55: -15.4
5.05: -9.7
5.55: -6.2
6.55: -2.8
7.55: -1.5
9.55: -0.5

## CC(Cl)Cl and CO, Cl···O

2.87: -9.4
3.07: -17.6
3.27: -19.4
3.47: -18.3
3.67: -16.1
3.97: -12.5
4.27: -9.4
4.77: -5.7
5.27: -3.6
6.27: -1.6
7.27: -0.8
9.27: -0.3